Effects of one substituent (computed, gas phase, 298.15 K, machine-learned potential, ±0.02 eV):

Bond dissociation enthalpy

substituent	molecule	product	bond dissociation enthalpy (eV)
formyl	CSc1cccc(NC(=O)CC=O)c1	CSc1[c]ccc(NC(=O)CC=O)c1 + [H]	4.925
carbamoyl	CSc1cccc(NC(=O)CC(N)=O)c1	CSc1[c]ccc(NC(=O)CC(N)=O)c1 + [H]	4.927
ethynyl	C#CCC(=O)Nc1cccc(SC)c1	C#CCC(=O)Nc1cc[c]c(SC)c1 + [H]	4.929
methylthio	CSCC(=O)Nc1cccc(SC)c1	CSCC(=O)Nc1cc[c]c(SC)c1 + [H]	4.930
methoxycarbonyl	COC(=O)CC(=O)Nc1cccc(SC)c1	COC(=O)CC(=O)Nc1cc[c]c(SC)c1 + [H]	4.931
cyclopropyl	CSc1cccc(NC(=O)CC2CC2)c1	CSc1[c]ccc(NC(=O)CC2CC2)c1 + [H]	4.934
acetamido	CSc1cccc(NC(=O)CNC(C)=O)c1	CSc1[c]ccc(NC(=O)CNC(C)=O)c1 + [H]	4.940
acetyl	CSc1cccc(NC(=O)CC(C)=O)c1	CSc1[c]ccc(NC(=O)CC(C)=O)c1 + [H]	4.940
methoxy	COCC(=O)Nc1cccc(SC)c1	COCC(=O)Nc1cc[c]c(SC)c1 + [H]	4.944
H	CSc1cccc(NC(C)=O)c1	CSc1[c]ccc(NC(C)=O)c1 + [H]	4.946
isopropyl	CSc1cccc(NC(=O)CC(C)C)c1	CSc1[c]ccc(NC(=O)CC(C)C)c1 + [H]	4.946
methylsulfonyl	CSc1cccc(NC(=O)CS(C)(=O)=O)c1	CSc1[c]ccc(NC(=O)CS(C)(=O)=O)c1 + [H]	4.948

Proton affinity

substituent	molecule	product	proton affinity (eV)
nitro	O=C(C[N+](=O)[O-])C(O)CCO	O=C(C[N+](=O)[O-])C([OH2+])CCO	8.654
H	CC(=O)C(O)CCO	CC(=O)C([OH2+])CCO	8.970
chloromethyl	O=C(CCCl)C(O)CCO	O=C(CCCl)C([OH2+])CCO	8.991
formyl	O=CCC(=O)C(O)CCO	O=CCC(=O)C([OH2+])CCO	9.010
4-aminophenyl	Nc1ccc(CC(=O)C(O)CCO)cc1	Nc1ccc(CC(=O)C([OH2+])CCO)cc1	9.246
methoxymethyl	COCCC(=O)C(O)CCO	COCCC(=O)C([OH2+])CCO	9.376